## Bond dissociation enthalpies (calculated, isolated molecules, 298.15 K, some bonds left out, ±0.5 kcal/mol)

### COC(=O)C1CCCC(C(C)C)O1

bond	radicals formed	bond dissociation enthalpy (kcal/mol)
C-H	[CH2]C(C)C1CCCC(C(=O)OC)O1 + hydrogen atom ([H])	101.6
C-H	COC(=O)C1[CH]CCC(C(C)C)O1 + hydrogen atom ([H])	100.9
C-H	COC(=O)C1CC[CH]C(C(C)C)O1 + hydrogen atom ([H])	100.5
C-H	[CH2]OC(=O)C1CCCC(C(C)C)O1 + hydrogen atom ([H])	99.3
C-H	COC(=O)C1C[CH]CC(C(C)C)O1 + hydrogen atom ([H])	99.0
C-O	methoxy radical (C[O]) + CC(C)C1CCCC([C]=O)O1	98.6
C-H	COC(=O)C1CCCC([C](C)C)O1 + hydrogen atom ([H])	97.5
C-H	COC(=O)C1CCC[C](C(C)C)O1 + hydrogen atom ([H])	95.0
C-C	C[CH]C1CCCC(C(=O)OC)O1 + methyl radical ([CH3])	88.9
C-C	CO[C]=O + CC(C)C1CCC[CH]O1	87.8
C-O	methyl radical ([CH3]) + CC(C)C1CCCC(C([O])=O)O1	87.1
C-C	COC(=O)C1CCC[CH]O1 + isopropyl radical (C[CH]C)	86.6

### CC(C)c1cc(CO)no1

bond	radicals formed	bond dissociation enthalpy (kcal/mol)
C-H	CC(C)c1[c]c(CO)no1 + hydrogen atom ([H])	121.5
C-C	isopropyl radical (C[CH]C) + OCc1c[c]on1	110.3
O-H	CC(C)c1cc(C[O])no1 + hydrogen atom ([H])	106.1
C-C	CC(C)c1c[c]no1 + [CH2]O	104.8
C-H	[CH2]C(C)c1cc(CO)no1 + hydrogen atom ([H])	102.5
C-H	C[C](C)c1cc(CO)no1 + hydrogen atom ([H])	84.9
C-O	[CH2]c1cc(C(C)C)on1 + hydroxyl radical ([OH])	84.0
C-H	CC(C)c1cc([CH]O)no1 + hydrogen atom ([H])	83.1
C-C	methyl radical ([CH3]) + C[CH]c1cc(CO)no1	76.6

### CNC(=O)CS

bond	radicals formed	bond dissociation enthalpy (kcal/mol)
N-H	C[N]C(=O)CS + hydrogen atom ([H])	108.4
C-N	C[NH] + O=[C]CS	97.9
C-N	methyl radical ([CH3]) + [NH]C(=O)CS	96.5
C-H	[CH2]NC(=O)CS + hydrogen atom ([H])	93.6
C-H	CNC(=O)[CH]S + hydrogen atom ([H])	90.6
S-H	CNC(=O)C[S] + hydrogen atom ([H])	86.8
C-C	CN[C]=O + [CH2]S	81.9
C-S	[CH2]C(=O)NC + sulfanyl radical ([SH])	71.7

### CC(=O)Oc1cc(Cc2ccccc2)on1

bond	radicals formed	bond dissociation enthalpy (kcal/mol)
C-H	CC(=O)Oc1[c]c(Cc2ccccc2)on1 + hydrogen atom ([H])	122.2
C-H	CC(=O)Oc1cc(Cc2cc[c]cc2)on1 + hydrogen atom ([H])	113.0
C-H	CC(=O)Oc1cc(Cc2[c]cccc2)on1 + hydrogen atom ([H])	112.9
C-H	CC(=O)Oc1cc(Cc2c[c]ccc2)on1 + hydrogen atom ([H])	112.8
C-O	CC([O])=O + [c]1cc(Cc2ccccc2)on1	102.5
C-C	CC(=O)Oc1c[c]on1 + benzyl radical ([CH2]c1ccccc1)	100.0
C-H	[CH2]C(=O)Oc1cc(Cc2ccccc2)on1 + hydrogen atom ([H])	98.5
C-C	methyl radical ([CH3]) + O=[C]Oc1cc(Cc2ccccc2)on1	94.5
C-C	[CH2]c1cc(OC(C)=O)no1 + phenyl radical ([c]1ccccc1)	90.8
C-H	CC(=O)Oc1cc([CH]c2ccccc2)on1 + hydrogen atom ([H])	81.8
C-O	acetyl radical (C[C]=O) + [O]c1cc(Cc2ccccc2)on1	77.7

### 3-(2-oxopropyl)pyridine (CC(=O)Cc1cccnc1)

bond	radicals formed	bond dissociation enthalpy (kcal/mol)
C-H	CC(=O)Cc1c[c]cnc1 + hydrogen atom ([H])	113.2
C-H	CC(=O)Cc1[c]ccnc1 + hydrogen atom ([H])	112.6
C-H	CC(=O)Cc1cc[c]nc1 + hydrogen atom ([H])	107.6
C-H	CC(=O)Cc1[c]nccc1 + hydrogen atom ([H])	107.0
C-C	[CH2]C(C)=O + [c]1cccnc1	97.4
C-H	[CH2]C(=O)Cc1cccnc1 + hydrogen atom ([H])	96.4
C-H	CC(=O)[CH]c1cccnc1 + hydrogen atom ([H])	85.1
C-C	methyl radical ([CH3]) + O=[C]Cc1cccnc1	85.0
C-C	acetyl radical (C[C]=O) + [CH2]c1cccnc1	71.3

### C=CCC(C)COC

bond	radicals formed	bond dissociation enthalpy (kcal/mol)
C-H	[CH]=CCC(C)COC + hydrogen atom ([H])	111.0
C-H	C=[C]CC(C)COC + hydrogen atom ([H])	107.5
C-H	[CH2]C(CC=C)COC + hydrogen atom ([H])	101.8
C-C	vinyl radical ([CH]=C) + [CH2]C(C)COC	100.6
C-H	C=CC[C](C)COC + hydrogen atom ([H])	98.2
C-H	[CH2]OCC(C)CC=C + hydrogen atom ([H])	96.0
C-H	C=CCC(C)[CH]OC + hydrogen atom ([H])	95.3
C-C	C=CC[CH]COC + methyl radical ([CH3])	90.0
C-O	[CH2]C(C)CC=C + methoxy radical (C[O])	86.3
C-H	C=C[CH]C(C)COC + hydrogen atom ([H])	86.1
C-C	C=CC[CH]C + [CH2]OC	85.9
C-O	C=CCC(C)C[O] + methyl radical ([CH3])	83.5
C-C	allyl radical ([CH2]C=C) + C[CH]COC	74.7